# Bond dissociation enthalpy by substituent (computed, isolated molecules, 298.15 K, ±2 kJ/mol)

{"substituent": "ethynyl", "molecule": "C#Cc1ccc(O)nn1", "product": "C#Cc1[c]cc(O)nn1 + [H]", "bond_dissociation_enthalpy_kj_per_mol": 472}
{"substituent": "isopropyl", "molecule": "CC(C)c1ccc(O)nn1", "product": "CC(C)c1[c]cc(O)nn1 + [H]", "bond_dissociation_enthalpy_kj_per_mol": 464}
{"substituent": "bromo", "molecule": "Oc1ccc(Br)nn1", "product": "Oc1c[c]c(Br)nn1 + [H]", "bond_dissociation_enthalpy_kj_per_mol": 474}
{"substituent": "trifluoromethyl", "molecule": "Oc1ccc(C(F)(F)F)nn1", "product": "Oc1c[c]c(C(F)(F)F)nn1 + [H]", "bond_dissociation_enthalpy_kj_per_mol": 475}
{"substituent": "benzyl", "molecule": "Oc1ccc(Cc2ccccc2)nn1", "product": "Oc1c[c]c(Cc2ccccc2)nn1 + [H]", "bond_dissociation_enthalpy_kj_per_mol": 468}

{"substituent": "phenyl", "molecule": "O=C(O)CC(=O)OCc1ccccc1", "product": "O=[C]CC(=O)O + [O]Cc1ccccc1", "bond_dissociation_enthalpy_kj_per_mol": 424}
{"substituent": "ethynyl", "molecule": "C#CCOC(=O)CC(=O)O", "product": "C#CC[O] + O=[C]CC(=O)O", "bond_dissociation_enthalpy_kj_per_mol": 420}
{"substituent": "dimethylamino", "molecule": "CN(C)COC(=O)CC(=O)O", "product": "CN(C)C[O] + O=[C]CC(=O)O", "bond_dissociation_enthalpy_kj_per_mol": 424}
{"substituent": "isopropyl", "molecule": "CC(C)COC(=O)CC(=O)O", "product": "CC(C)C[O] + O=[C]CC(=O)O", "bond_dissociation_enthalpy_kj_per_mol": 424}
{"substituent": "ethyl", "molecule": "CCCOC(=O)CC(=O)O", "product": "CCC[O] + O=[C]CC(=O)O", "bond_dissociation_enthalpy_kj_per_mol": 423}

{"substituent": "mercapto", "molecule": "CN(C)C(N)C(=O)NCS", "product": "CN(C)C(N)C(=O)N[CH]S + [H]", "bond_dissociation_enthalpy_kj_per_mol": 386}
{"substituent": "H", "molecule": "CNC(=O)C(N)N(C)C", "product": "[CH2]NC(=O)C(N)N(C)C + [H]", "bond_dissociation_enthalpy_kj_per_mol": 390}
{"substituent": "hydroxymethyl", "molecule": "CN(C)C(N)C(=O)NCCO", "product": "CN(C)C(N)C(=O)N[CH]CO + [H]", "bond_dissociation_enthalpy_kj_per_mol": 387}
{"substituent": "aminomethyl", "molecule": "CN(C)C(N)C(=O)NCCN", "product": "CN(C)C(N)C(=O)N[CH]CN + [H]", "bond_dissociation_enthalpy_kj_per_mol": 381}
{"substituent": "benzyl", "molecule": "CN(C)C(N)C(=O)NCCc1ccccc1", "product": "CN(C)C(N)C(=O)N[CH]Cc1ccccc1 + [H]", "bond_dissociation_enthalpy_kj_per_mol": 390}